## Calculated reaction enthalpies from bond strengths (gas phase, 298.15 K, bond dissociation enthalpies in kcal/mol, ±0.5 kcal/mol)

NNC(N)=O + methane, C -> CNC(=O)NN + hydrogen, [H][H]: ΔH 18.5 kcal/mol
  broken: N-H in NNC(N)=O 108.1, C-H in methane, C 104.7
  formed: N-C in CNC(=O)NN 90.2, H-H in hydrogen, [H][H] 104.1

CC(C(=O)O)C(F)F + chloromethane, CCl -> ethane, CC + O=C(O)C(Cl)C(F)F: ΔH 5.9 kcal/mol
  broken: C-C in CC(C(=O)O)C(F)F 87.5, C-Cl in chloromethane, CCl 83.6
  formed: C-C in ethane, CC 90.0, C-Cl in O=C(O)C(Cl)C(F)F 75.2

CC(=N)OC[N+](=O)[O-] + hydrogen, [H][H] -> N=COC[N+](=O)[O-] + methane, C: ΔH -1.6 kcal/mol
  broken: C-C in CC(=N)OC[N+](=O)[O-] 98.9, H-H in hydrogen, [H][H] 104.1
  formed: C-H in N=COC[N+](=O)[O-] 99.9, C-H in methane, C 104.7

CC(C)CN=CCCO + hydrogen, [H][H] -> isobutane, CC(C)C + N=CCCO: ΔH -11.2 kcal/mol
  broken: C-N in CC(C)CN=CCCO 77.9, H-H in hydrogen, [H][H] 104.1
  formed: C-H in isobutane, CC(C)C 101.8, N-H in N=CCCO 91.4